# Tautomers (calculated, isolated molecules, 298.15 K, ±0.3 to 0.9 kcal/mol)

tautomer A: tautomer B | ΔH (A to B) (kcal/mol) | ΔG (A to B) (kcal/mol) | B at equilibrium (%)
C=C(O)NCOOC(=C)O: CC(=O)NCOOC(C)=O | -50.0 | -50.9 | >99
CC(=O)OOCN=C(C)O: CC(=O)NCOOC(C)=O | -12.8 | -13.0 | >99
C=C(O)OOCN=C(C)O: CC(=O)NCOOC(C)=O | -35.3 | -35.6 | >99
CC(=C1N=CC=NN1)c1cc(N(C=O)B(O)O)[nH]c1[N+](=O)[O-]: CC(c1nccnn1)c1cc(N(C=O)B(O)O)[nH]c1[N+](=O)[O-] | -14.3 | -13.4 | >99
CC(C1=NC=CNN1)=C1C=C(N(C=O)B(O)O)N=C1[N+](=O)[O-]: CC(c1nccnn1)c1cc(N(C=O)B(O)O)[nH]c1[N+](=O)[O-] | -45.7 | -44.2 | >99
CC(=C1N=NC=CN1)C1C=C(N(C=O)B(O)O)N=C1[N+](=O)[O-]: CC(c1nccnn1)c1cc(N(C=O)B(O)O)[nH]c1[N+](=O)[O-] | -38.6 | -37.5 | >99
CC(c1nccnn1)C1C=C(N(C=O)B(O)O)N=C1[N+](=O)[O-]: CC(c1nccnn1)c1cc(N(C=O)B(O)O)[nH]c1[N+](=O)[O-] | -14.7 | -15.0 | >99
[O-][N+](O)=C=CCF: O=[N+]([O-])C=CCF | -38.9 | -38.2 | >99
O=C(O)C1C=CC(=Cc2ccccc2)O1: O=C(O)c1ccc(Cc2ccccc2)o1 | -13.9 | -14.0 | >99
OC(O)=c1ccc(=Cc2ccccc2)o1: O=C(O)c1ccc(Cc2ccccc2)o1 | -30.6 | -30.3 | >99
C=C(O)ON1CCN(Cl)CC1: CC(=O)ON1CCN(Cl)CC1 | -22.3 | -23.2 | >99
C#CN1CCC(S)C=C1O: C#CN1CCC(S)CC1=O | -17.1 | -17.2 | >99
O=[N+]([O-])CNC(O)=CC(F)(F)F: O=C(CC(F)(F)F)NC[N+](=O)[O-] | -20.1 | -20.3 | >99
O=C(CC(F)(F)F)NC=[N+]([O-])O: O=C(CC(F)(F)F)NC[N+](=O)[O-] | -10.5 | -10.3 | >99
[O-][N+](O)=CNC(O)=CC(F)(F)F: O=C(CC(F)(F)F)NC[N+](=O)[O-] | -30.3 | -29.8 | >99
[O-][N+](O)=CN=C(O)CC(F)(F)F: O=C(CC(F)(F)F)NC[N+](=O)[O-] | -22.4 | -22.9 | >99
COC(=O)C(N)=C(O)NCS: COC(=O)C(N)C(=O)NCS | -6.5 | -7.2 | >99
COC(O)=C(N)C(=O)NCS: COC(=O)C(N)C(=O)NCS | -8.6 | -9.2 | >99
COC(=O)C(N)C(O)=NCS: COC(=O)C(N)C(=O)NCS | -13.9 | -13.9 | >99
COC(O)C(=N)C(O)=NCS: COC(=O)C(N)C(=O)NCS | -32.0 | -32.3 | >99
CCc1cc(S(C)(=O)=O)[nH]n1: CCc1cc(S(C)(=O)=O)n[nH]1 | 0.4 | 0.4 | 34
Nc1cc(=O)cc[nH]1: Nc1cc(O)ccn1 | -7.6 | -7.3 | >99
N=C1C=C(O)CC=N1: Nc1cc(O)ccn1 | -25.0 | -24.7 | >99
N=C1CC(=O)CC=N1: Nc1cc(O)ccn1 | -22.8 | -21.9 | >99
N=C1CC(=O)C=CN1: Nc1cc(O)ccn1 | -12.9 | -12.4 | >99
C=CCNC(O)=NC(C)C: C=CCNC(=O)NC(C)C | -17.0 | -16.5 | >99
C=CCN=C(O)NC(C)C: C=CCNC(=O)NC(C)C | -15.9 | -16.1 | >99
COCc1cccc(CC=C(O)O)c1: COCc1cccc(CCC(=O)O)c1 | -25.3 | -25.0 | >99